Bond dissociation enthalpy by substituent (computed, gas phase, 298.15 K, ±2 kJ/mol)

substituent	molecule	product	bond dissociation enthalpy (kJ/mol)
4-aminophenyl	Nc1ccc(BCOC(F)(F)F)cc1	Nc1ccc([B]COC(F)(F)F)cc1 + [H]	439
2-hydroxyethyl	OCCBCOC(F)(F)F	OCC[B]COC(F)(F)F + [H]	441
isopropenyl	C=C(C)BCOC(F)(F)F	C=C(C)[B]COC(F)(F)F + [H]	441
dimethylamino	CN(C)BCOC(F)(F)F	CN(C)[B]COC(F)(F)F + [H]	441
H	BCOC(F)(F)F	[BH]COC(F)(F)F + [H]	442
fluoromethyl	FCBCOC(F)(F)F	FC[B]COC(F)(F)F + [H]	442
methoxymethyl	COCBCOC(F)(F)F	COC[B]COC(F)(F)F + [H]	444